Calculated electron affinities of radicals (isolated molecules, 298.15 K, from a machine-learned potential, ±0.5 kcal/mol)

radical: anion; electron affinity (kcal/mol)
C=CCC(C)(C)C([O])=O: C=CCC(C)(C)C(=O)[O-]; 80.8
CS[C]1CC(=O)OC1=O: CS[C-]1CC(=O)OC1=O; 56.5
CSC1[CH]C(=O)OC1=O: CSC1[CH-]C(=O)OC1=O; 66.5